# Computed enthalpies of isomers of C12H11F3O3 (isolated molecules, 298.15 K, from a machine-learned potential, ±3 kJ/mol)

isomer,relative enthalpy (kJ/mol)
CC(=O)O[C@H](C=O)Cc1ccc(C(F)(F)F)cc1,0.0
CC(=O)[C@H](O)C(=O)Cc1ccc(C(F)(F)F)cc1,11.4
Cc1ccc([C@H](O)/C=C/C(=O)OC(F)(F)F)cc1,32.4
C=C[C@H](OC(=O)COc1ccccc1)C(F)(F)F,105.1
C=C(CO/C=C/OC(F)(F)F)Oc1ccccc1,225.4